Distorted molecules: calculated positions (nm) and forces (kJ/mol/nm, ±9); atoms in the order of the SMILES, hydrogens last

Fc1ccc([C@@H]2N[C@@H]2c2cccs2)cc1:

Energy above the relaxed shape: 175.0 kJ/mol

Positions:
F1 -0.3134 0.3094 -0.0673
C2 -0.2016 0.2531 -0.0209
C3 -0.1255 0.1769 -0.1143
C4 -0.0036 0.1161 -0.0680
C5 0.0303 0.1202 0.0691
C6 0.1522 0.0524 0.1183
N7 0.2565 0.0049 0.0411
C8 0.1751 -0.0885 0.1020
C9 0.0813 -0.1765 0.0107
C10 0.1018 -0.2179 -0.1078
C11 -0.0049 -0.2946 -0.1610
C12 -0.1044 -0.3073 -0.0699
S13 -0.0786 -0.2181 0.0756
C14 -0.0476 0.2014 0.1533
C15 -0.1606 0.2583 0.1120
H16 -0.1522 0.1755 -0.2191
H17 0.0457 0.0680 -0.1348
H18 0.1785 0.0944 0.2165
H19 0.2347 0.0196 -0.0515
H20 0.2199 -0.1442 0.1852
H21 0.1999 -0.2072 -0.1592
H22 -0.0064 -0.3473 -0.2638
H23 -0.2072 -0.3610 -0.0829
H24 -0.0232 0.2060 0.2545
H25 -0.2350 0.3108 0.1823

Forces:
F1 -144 256 533
C2 1555 -1900 -1560
C3 906 750 1680
C4 -4917 3427 4025
C5 77 667 -1834
C6 -2298 2432 3156
N7 3544 1000 -187
C8 -2051 -4615 -330
C9 -281 3427 6913
C10 2289 -1652 -4840
C11 -477 -1476 -1814
C12 -3099 -1031 -251
S13 1216 -238 -971
C14 1764 -2028 -379
C15 -4378 2538 -69
H16 -77 -87 91
H17 3263 -3043 -3820
H18 225 -211 -374
H19 -246 62 -2484
H20 -153 154 -371
H21 -881 96 338
H22 65 1030 1862
H23 2151 1011 166
H24 452 127 1443
H25 1496 -697 -922

C=C(/C=C/CO)CF:

Energy above the relaxed shape: 128.3 kJ/mol

Positions:
C1 -0.0981 0.1151 -0.2178
C2 -0.0812 0.0603 -0.0866
C3 0.0360 -0.0067 -0.0489
C4 0.0621 -0.0667 0.0687
C5 0.1956 -0.1233 0.0992
O6 0.2408 -0.0770 0.2194
C7 -0.2050 0.0556 0.0119
F8 -0.3149 0.1192 -0.0364
H9 -0.0124 0.1131 -0.2731
H10 -0.1994 0.1561 -0.2324
H11 0.1055 -0.0046 -0.1248
H12 -0.0023 -0.0659 0.1478
H13 0.1878 -0.2393 0.1271
H14 0.2603 -0.1226 0.0159
H15 0.2583 0.0189 0.2020
H16 -0.1750 0.1054 0.0944
H17 -0.2350 -0.0494 0.0365

Forces:
C1 -2082 -1323 5812
C2 -3912 1197 -2643
C3 -244 -325 1715
C4 1702 306 -2296
C5 -1973 -4599 757
O6 1483 2887 690
C7 934 -2153 -2841
F8 -459 351 -573
H9 1506 310 -1999
H10 992 -21 -720
H11 1867 -218 -1309
H12 -1787 -1 1824
H13 -239 1944 -1022
H14 1072 546 -853
H15 -78 -1052 778
H16 770 1385 2922
H17 450 767 -242

N#Cc1ccc([C@@H](O)/C=C/CN)cc1:

Energy above the relaxed shape: 60.4 kJ/mol

Positions:
N1 -0.4764 -0.1845 -0.2999
C2 -0.3817 -0.1711 -0.2460
C3 -0.2583 -0.1543 -0.1712
C4 -0.2579 -0.0811 -0.0556
C5 -0.1424 -0.0601 0.0146
C6 -0.0204 -0.1236 -0.0300
C7 0.1049 -0.0972 0.0513
O8 0.2049 -0.1851 -0.0042
C9 0.1471 0.0423 0.0421
C10 0.1592 0.1229 0.1475
C11 0.2028 0.2664 0.1440
N12 0.0976 0.3449 0.2033
C13 -0.0194 -0.1997 -0.1469
C14 -0.1406 -0.2134 -0.2202
H15 -0.3502 -0.0348 -0.0232
H16 -0.1362 -0.0064 0.1059
H17 0.0814 -0.1264 0.1516
H18 0.2894 -0.1600 0.0382
H19 0.1676 0.0834 -0.0572
H20 0.1403 0.0806 0.2485
H21 0.2232 0.2934 0.0399
H22 0.2941 0.2794 0.2024
H23 0.0163 0.3520 0.1484
H24 0.1279 0.4465 0.2096
H25 0.0690 -0.2413 -0.1809
H26 -0.1438 -0.2713 -0.3100

Forces:
N1 -6904 -962 -3993
C2 7307 1004 4321
C3 214 -1054 -1714
C4 -681 1066 896
C5 2091 -1615 -818
C6 -1238 846 117
C7 -202 -1430 -1430
O8 719 536 769
C9 264 1372 -204
C10 369 -550 1016
C11 -284 -618 -662
N12 1193 2749 1423
C13 -2551 1068 311
C14 485 392 1241
H15 -13 -52 68
H16 -279 539 507
H17 97 -31 843
H18 -696 -283 -395
H19 -83 -294 131
H20 17 392 -645
H21 212 10 -12
H22 -93 0 -17
H23 -1040 -440 -961
H24 -312 -1688 125
H25 1392 -773 -544
H26 17 -182 -372

COC(=O)CN(C)C(=O)CN(C)C:

Energy above the relaxed shape: 38.0 kJ/mol

Positions:
C1 -0.1326 0.2482 0.1974
O2 -0.0192 0.2144 0.1166
C3 -0.0447 0.1524 0.0038
O4 -0.1559 0.1235 -0.0301
C5 0.0846 0.1254 -0.0757
N6 0.0595 0.0285 -0.1785
C7 0.0085 0.0789 -0.3046
C8 0.0719 -0.1084 -0.1660
O9 0.0482 -0.1840 -0.2550
C10 0.1154 -0.1536 -0.0283
N11 0.0230 -0.1147 0.0814
C12 0.0815 -0.1508 0.2067
C13 -0.1044 -0.1805 0.0584
H14 -0.1760 0.1541 0.2266
H15 -0.2016 0.3088 0.1427
H16 -0.0886 0.2968 0.2846
H17 0.1158 0.2154 -0.1178
H18 0.1543 0.0903 -0.0056
H19 -0.0993 0.1093 -0.2886
H20 0.0642 0.1659 -0.3371
H21 0.0106 0.0008 -0.3781
H22 0.1257 -0.2622 -0.0303
H23 0.2142 -0.1153 -0.0029
H24 0.0980 -0.2549 0.2215
H25 0.1734 -0.0922 0.2233
H26 0.0111 -0.1180 0.2865
H27 -0.1490 -0.1491 -0.0373
H28 -0.0985 -0.2880 0.0654
H29 -0.1729 -0.1422 0.1358

Forces:
C1 1031 -645 398
O2 892 888 617
C3 163 -270 -405
O4 -462 -232 -556
C5 -2327 -1438 465
N6 451 -411 -849
C7 -1647 524 667
C8 216 2165 1909
O9 -306 -1373 -1422
C10 -8 -340 929
N11 494 -139 -1860
C12 -578 1799 1307
C13 -838 1202 505
H14 -557 -119 186
H15 -375 345 -166
H16 -311 117 -224
H17 673 1475 -740
H18 1028 -294 760
H19 1019 -191 -310
H20 202 85 -58
H21 142 -239 -242
H22 -36 -195 -210
H23 80 202 -131
H24 353 -1126 -67
H25 -203 -423 -145
H26 389 -243 -353
H27 381 -213 254
H28 51 -558 -66
H29 82 -350 -193